Conformers of C[Si](C)(C)C1(C(=O)O)CC1 (computed, gas phase, atoms numbered as in the SMILES, hydrogens last, ±0.1 kcal/mol):

conformer: shape | ΔE (kcal/mol)
1: C1-Si2-C5-C6 -62°; Si2-C5-C6-O7 0°; C5-C6-O8-H20 180° | 0.00
2: C1-Si2-C5-C6 58°; Si2-C5-C6-O7 138°; C5-C6-O8-H20 -3° | 6.11
3: C1-Si2-C5-C6 61°; Si2-C5-C6-O7 0°; C5-C6-O8-H20 0° | 6.14